## Proton affinity by substituent (computed, isolated molecules, 298.15 K, ±0.5 kcal/mol)

| substituent | molecule | product | proton affinity (kcal/mol) |
| --- | --- | --- | --- |
| cyano | N#Cc1ccc2nc(C#N)[nH]c2c1 | N#Cc1ccc2[nH+]c(C#N)[nH]c2c1 | 204.7 |
| hydroxy | N#Cc1ccc2nc(O)[nH]c2c1 | N#Cc1ccc2[nH+]c(O)[nH]c2c1 | 212.4 |
| bromo | N#Cc1ccc2nc(Br)[nH]c2c1 | N#Cc1ccc2[nH+]c(Br)[nH]c2c1 | 213.8 |
| ethynyl | C#Cc1nc2ccc(C#N)cc2[nH]1 | C#Cc1[nH]c2cc(C#N)ccc2[nH+]1 | 218.3 |
| acetoxy | CC(=O)Oc1nc2ccc(C#N)cc2[nH]1 | CC(=O)Oc1[nH]c2cc(C#N)ccc2[nH+]1 | 219.8 |
| vinyl | C=Cc1nc2ccc(C#N)cc2[nH]1 | C=Cc1[nH]c2cc(C#N)ccc2[nH+]1 | 221.1 |
| hydroxymethyl | N#Cc1ccc2nc(CO)[nH]c2c1 | N#Cc1ccc2[nH+]c(CO)[nH]c2c1 | 221.4 |
| amino | N#Cc1ccc2nc(N)[nH]c2c1 | N#Cc1ccc2[nH+]c(N)[nH]c2c1 | 222.4 |
| cyclopropyl | N#Cc1ccc2nc(C3CC3)[nH]c2c1 | N#Cc1ccc2[nH+]c(C3CC3)[nH]c2c1 | 223.4 |
| aminomethyl | N#Cc1ccc2nc(CN)[nH]c2c1 | N#Cc1ccc2[nH+]c(CN)[nH]c2c1 | 224.5 |
| benzyl | N#Cc1ccc2nc(Cc3ccccc3)[nH]c2c1 | N#Cc1ccc2[nH+]c(Cc3ccccc3)[nH]c2c1 | 225.8 |
| dimethylamino | CN(C)c1nc2ccc(C#N)cc2[nH]1 | CN(C)c1[nH]c2cc(C#N)ccc2[nH+]1 | 228.3 |